Conformers (calculated, gas phase, atoms numbered as in the SMILES, hydrogens last, ±0.1 kcal/mol):

CP(C)c1[nH]ncc1S(=O)(=O)Nc1ccc2cc(Cl)c(S)cc2c1

conformer: shape | relative energy (kcal/mol)
- 1: C1-P2-C4-N5 -97°; C7-C8-S9-O10 1°; C8-S9-N12-C13 50°; S9-N12-C13-C14 -132°; C18-C20-S21-H37 180° | 0.00
- 2: C1-P2-C4-N5 -102°; C7-C8-S9-O10 23°; C8-S9-N12-C13 -61°; S9-N12-C13-C14 -82°; C18-C20-S21-H37 -1° | 0.27
- 3: C1-P2-C4-N5 -137°; C7-C8-S9-O10 -156°; C8-S9-N12-C13 -52°; S9-N12-C13-C14 126°; C18-C20-S21-H37 5° | 1.12
- 4: C1-P2-C4-N5 -125°; C7-C8-S9-O10 174°; C8-S9-N12-C13 -74°; S9-N12-C13-C14 -86°; C18-C20-S21-H37 -12° | 2.06
- 5: C1-P2-C4-N5 -143°; C7-C8-S9-O10 -129°; C8-S9-N12-C13 68°; S9-N12-C13-C14 -151°; C18-C20-S21-H37 1° | 3.39

COc1ccc(-c2ccnc([N+](=O)[O-])n2)cc1

- 1: C1-O2-C3-C4 2°; C5-C6-C7-C8 167°; N10-C11-N12-O13 46° | 0.00
- 2: C1-O2-C3-C4 180°; C5-C6-C7-C8 176°; N10-C11-N12-O13 132° | 0.35